A distorted molecule, calculated positions (Å) and forces (kcal/mol/Å, ±0.2). Atoms in the order of the SMILES, hydrogens last

O=C[C@H](/C=C\CCO)c1ccco1

Energy above the relaxed shape: 59.5 kcal/mol

{"atoms": ["O", "C", "C", "C", "C", "C", "C", "O", "C", "C", "C", "C", "O", "H", "H", "H", "H", "H", "H", "H", "H", "H", "H", "H", "H"],
 "positions": [[1.158, -0.067, 2.014], [0.983, 0.499, 1.01], [-0.424, 0.563, 0.081], [-0.019, -0.384, -1.107], [0.14, -1.708, -1.076], [0.094, -2.537, 0.192], [1.435, -3.031, 0.592], [1.43, -3.776, 1.817], [-0.826, 1.804, -0.277], [-1.849, 2.536, 0.22], [-1.741, 3.892, -0.524], [-0.546, 3.676, -1.217], [-0.049, 2.582, -1.108], [1.737, 1.23, 0.549], [-1.069, 0.001, 0.746], [0.081, 0.123, -2.141], [0.369, -2.192, -1.985], [-0.37, -2.075, 0.908], [-0.625, -3.43, 0.058], [2.131, -2.216, 0.631], [1.866, -3.721, -0.124], [1.261, -3.15, 2.493], [-2.593, 2.328, 0.843], [-2.415, 4.678, -0.467], [-0.147, 4.376, -2.002]],
 "forces": [[1.5, -38.1, 45.2], [-25.4, 83.0, -86.3], [105.0, -162.4, 31.0], [-11.8, 39.9, -33.9], [-2.7, 7.4, 38.8], [-1.1, -87.9, -110.6], [18.4, -26.1, 10.4], [1.7, -5.4, -28.1], [-41.6, 90.6, 11.5], [58.0, 98.6, -103.7], [58.7, -107.6, 24.7], [-115.3, 226.5, -45.3], [75.7, -181.2, 18.4], [-7.1, -20.2, 10.1], [-16.1, 8.7, -3.5], [-3.7, -16.0, 42.9], [6.4, -13.1, -19.6], [-48.5, 73.0, 98.2], [28.4, 21.8, -5.2], [9.8, 14.6, 7.2], [-5.0, -2.7, -8.1], [-5.1, 17.2, 24.9], [-61.7, -29.8, 56.5], [-15.7, 29.8, -1.3], [-2.6, -20.5, 25.5]]}